Computed geometry (isolated molecules, Å, at the energy minimum):

30
C10H17NOS
C 0.5067 -1.8195 -1.8253
C 0.1137 -1.5165 0.6230
H 0.4814 -1.7361 1.6285
C -1.9340 0.1074 -1.0166
H -2.4806 0.9292 -1.4793
H -0.0341 -0.0967 -3.0200
H -2.1668 -0.8142 -1.5504
O -2.3857 -0.0616 0.3367
H 0.2320 2.0777 3.0284
H 1.1156 -3.1947 -0.2730
N 1.1492 2.1471 1.1841
C 1.0383 -2.1182 -0.4302
C -0.0620 0.0064 0.4836
H -0.8662 -1.9913 0.5341
C 0.0878 2.5591 2.0605
C -1.3657 0.3797 1.1968
C 1.1976 0.7044 1.0201
S -1.5942 2.1814 1.4535
H 1.0569 2.6101 0.2890
C 0.3953 -0.3150 -2.0396
H -0.4729 -2.2913 -1.9420
C -0.4257 0.3901 -0.9625
H -1.4888 -0.1313 2.1520
H 1.4027 0.1116 -2.0462
H 0.1092 3.6363 2.2079
H -0.2859 1.4671 -1.0707
H 2.0423 0.4642 0.3734
H 2.0494 -1.7141 -0.3308
H 1.1562 -2.2520 -2.5872
H 1.4282 0.2807 2.0022
SMILES: C1CC[C@]23CNCS[C@H]2OC[C@@H]3C1

22
C8H14
H 1.0798 -0.8235 2.4782
H 1.7655 0.2158 -0.9926
C 0.7897 -0.2751 -0.9174
H 2.3432 -0.3813 1.3260
C 0.2595 1.2744 0.9480
H -0.5243 -1.3755 -3.0722
H 0.9411 -1.3291 -1.1644
H -0.3797 1.3900 -1.7664
H 1.4791 -1.9114 1.1418
H -1.3980 0.1664 -3.5957
C -0.7226 -0.3237 -2.9093
H -1.7675 1.4624 1.5189
H 1.2017 1.8086 0.8516
C -0.1523 0.3382 -1.9035
H -1.7955 -0.4276 0.1118
H -1.3355 -0.8704 1.7622
C 0.3202 -0.1771 0.5510
H -0.7314 2.9808 1.6715
H -0.9230 -1.9281 0.4104
C -1.0171 -0.8864 0.7197
C 1.3705 -0.8644 1.4286
C -0.8035 1.9369 1.4019
SMILES: C=CCC(C)(C)C=C

27
C9H16O2
C -0.4880 0.6640 -0.7339
H 0.2695 -1.3310 -0.6248
O 2.2851 -0.3720 -1.9175
C -0.5557 -0.8070 1.2857
H -3.6982 -0.4917 -0.1244
H -1.9881 -2.1178 0.3542
H 2.1027 -0.7980 1.0443
H 1.6770 0.8878 0.9166
H -0.5680 0.0548 1.9576
H 4.5500 0.6186 -1.4469
C -1.9220 0.2706 -1.0692
H 3.7871 1.7277 -0.2826
H -2.5505 -1.4150 1.8678
H -0.4960 1.5626 -0.1100
H -0.0597 -1.6228 1.8166
H -1.9184 -0.5777 -1.7592
C -1.9902 -1.2058 0.9565
O -2.8696 0.9851 1.0595
H 4.4216 0.1919 0.2802
C 2.5873 0.0455 -0.8209
H 0.0539 0.8993 -1.6494
H -3.2974 1.6934 0.5746
C 3.9285 0.6823 -0.5594
C -2.7110 -0.1233 0.1728
C 1.6559 -0.0595 0.3685
H -2.4344 1.0894 -1.5819
C 0.2287 -0.4510 0.0252
SMILES: CC(=O)C[C@@H]1CC[C@H](O)CC1